Bonds broken and formed (calculated, isolated molecules, 298.15 K, bond dissociation enthalpies in kJ/mol, ±2 kJ/mol):

COCOC(=O)C(O)SC + water, O -> COCOC(=O)C(O)O + methanethiol, CS
Broken: C-S in COCOC(=O)C(O)SC 242.9, O-H in water, O 496.4
Formed: C-O in COCOC(=O)C(O)O 353.1, S-H in methanethiol, CS 360.3
ΔH = 739.3 - 713.4 = 25.9 kJ/mol

COCOC(=O)C(O)c1ccccc1 + chloromethane, CCl -> COCOC(C)=O + OC(Cl)c1ccccc1
Broken: C-C in COCOC(=O)C(O)c1ccccc1 326.3, C-Cl in chloromethane, CCl 349.7
Formed: C-C in COCOC(C)=O 387.8, C-Cl in OC(Cl)c1ccccc1 297.5
ΔH = 676.0 - 685.3 = -9.3 kJ/mol